Computed isomers (gas phase, 298.15 K, ±0.9 kJ/mol)

C2H5O5P:

isomer: enthalpy above the lowest of these (kJ/mol)
O=P(O)(O)O/C=C/O: 28
O=P(O)(O)O/C=C\O: 0

C9H15F2OP:

C=CC[P@@](C)[C@@H]1C[C@H](F)[C@@H](F)CO1: 3
C=CC[P@@](C)[C@H]1C[C@@H](F)[C@@H](F)CO1: 2
C=CC[P@@](C)[C@@H]1C[C@@H](F)[C@H](F)CO1: 2
C=CC[P@@](C)[C@H]1C[C@@H](F)[C@H](F)CO1: 0

C7H12N2O3:

CC(=O)N/C=C/C(=O)OCCN: 23
CC(=O)N/C=C\C(=O)OCCN: 0

C10H8F3NO3:

O=[N+]([O-])c1ccc([C@@H]2C[C@@H]2OC(F)(F)F)cc1: 3
O=[N+]([O-])c1ccc([C@@H]2C[C@H]2OC(F)(F)F)cc1: 0